Isomers (computed, isolated molecules, 298.15 K):

**C6H13NO2S (±0.8 kJ/mol)**

isomer,ΔH relative to the lowest isomer listed (kJ/mol)
CCC/C=N/CS(C)(=O)=O,0
CCC/C=N\CS(C)(=O)=O,12

**C10H12O2S (±1 kJ/mol)**

isomer,ΔH relative to the lowest isomer listed (kJ/mol)
C=C[C@@H](O/C=C/CO)c1cccs1,0
C=C[C@@H](O/C=C\CO)c1cccs1,2

**C6H3NO3 (±1.9 kJ/mol)**

isomer,ΔH relative to the lowest isomer listed (kJ/mol)
N#CCC1=CC(=O)OC1=O,0
N#Cc1ccc(C(=O)O)o1,33
C#Cc1ccc([N+](=O)[O-])o1,497
C#Cc1cocc1[N+](=O)[O-],499

**C14H19NO (±3 kJ/mol)**

isomer,ΔH relative to the lowest isomer listed (kJ/mol)
CC(=O)N[C@@H]1CCC[C@H]1Cc1ccccc1,0
CC(C)N1C[C@@H](Cc2ccccc2)CC1=O,1
CC(C)[C@@H]1CC(=O)N(Cc2ccccc2)C1,5
C=C[C@@H](NC(=O)c1ccccc1)C(C)(C)C,62
CC(C)c1cccc(NC(=O)CC2CC2)c1,89
O=C(C[C@@H]1CCCCNC1)c1ccccc1,97
CC(C)(C)[C@@H](C=O)/C=C/c1ccc(N)cc1,111
CN(C)C/C=C/C(=O)CCc1ccccc1,167

**C11H20 (±2 kJ/mol)**

isomer,ΔH relative to the lowest isomer listed (kJ/mol)
C=C(C)[C@@H]1CC[C@H](C(C)C)C1,0
C=CCC(C)(C)C1CCCC1,19
CC/C=C/[C@@H]1C[C@H]1C(C)(C)C,78
C#CCCCCCC(C)(C)C,116

**C7H9NOS (±0.8 kJ/mol)**

isomer,ΔH relative to the lowest isomer listed (kJ/mol)
CSC/C=C/C(=O)CC#N,0
CSC/C=C\C(=O)CC#N,7

**C5H9BO3 (±1.7 kJ/mol)**

isomer,ΔH relative to the lowest isomer listed (kJ/mol)
O=C1CCC[C@@H]1B(O)O,0
OB(O)C1=CCC[C@@H]1O,62
CCC(=O)/C=C\B(O)O,65
CC(=O)C/C=C\B(O)O,65
O/C=C\[C@@H]1C[C@@H]1B(O)O,154
CC#C[C@@H](O)CB(O)O,178
COCC#CCB(O)O,235
O=C(O)CBC[C@@H]1CO1,430

**C9H7F3OS (±3 kJ/mol)**

isomer,ΔH relative to the lowest isomer listed (kJ/mol)
FC(F)(F)Oc1cccc2c1CCS2,0
O=C(CS)c1cccc(C(F)(F)F)c1,17
CSc1cc(C=O)cc(C(F)(F)F)c1,31
FC(F)(F)OC(=S)Cc1ccccc1,54
FC(F)(F)CC(=S)Oc1ccccc1,61
O=C[C@@H](/C=C/C(F)(F)F)c1cccs1,120